## Bond strengths (calculated, gas phase, 298.15 K, ±0.6 kcal/mol)

### NC(=O)CNS(=O)(=O)c1cccc(CO)c1

bond: radicals formed, bond dissociation enthalpy (kcal/mol)
C-H: NC(=O)CNS(=O)(=O)c1[c]ccc(CO)c1 + [H], 115.2
N-H: [NH]C(=O)CNS(=O)(=O)c1cccc(CO)c1 + [H], 114.0
C-H: NC(=O)CNS(=O)(=O)c1[c]c(CO)ccc1 + [H], 113.7
C-H: NC(=O)CNS(=O)(=O)c1cc[c]c(CO)c1 + [H], 113.2
C-H: NC(=O)CNS(=O)(=O)c1c[c]cc(CO)c1 + [H], 113.0
O-H: NC(=O)CNS(=O)(=O)c1cccc(C[O])c1 + [H], 107.8
N-H: NC(=O)C[N]S(=O)(=O)c1cccc(CO)c1 + [H], 105.6
C-N: [NH2] + O=[C]CNS(=O)(=O)c1cccc(CO)c1, 103.9
C-C: NC(=O)CNS(=O)(=O)c1c[c]ccc1 + [CH2]O, 103.2
C-N: [CH2]C(N)=O + [NH]S(=O)(=O)c1cccc(CO)c1, 90.5
C-H: NC(=O)[CH]NS(=O)(=O)c1cccc(CO)c1 + [H], 89.4
C-S: NC(=O)CN[S](=O)=O + OCc1c[c]ccc1, 89.1
C-C: N[C]=O + [CH2]NS(=O)(=O)c1cccc(CO)c1, 87.4
C-H: NC(=O)CNS(=O)(=O)c1cccc([CH]O)c1 + [H], 86.2
C-O: [CH2]c1cccc(S(=O)(=O)NCC(N)=O)c1 + [OH], 85.0
N-S: [NH]CC(N)=O + O=[S](=O)c1cccc(CO)c1, 76.5

### NC(=O)CNS(=O)(=O)c1cccc(Cl)c1

C-H: NC(=O)CNS(=O)(=O)c1[c]c(Cl)ccc1 + [H], 114.9
C-H: NC(=O)CNS(=O)(=O)c1[c]ccc(Cl)c1 + [H], 114.8
C-H: NC(=O)CNS(=O)(=O)c1cc[c]c(Cl)c1 + [H], 114.2
N-H: [NH]C(=O)CNS(=O)(=O)c1cccc(Cl)c1 + [H], 112.9
C-H: NC(=O)CNS(=O)(=O)c1c[c]cc(Cl)c1 + [H], 112.8
N-H: NC(=O)C[N]S(=O)(=O)c1cccc(Cl)c1 + [H], 102.2
C-N: [NH2] + O=[C]CNS(=O)(=O)c1cccc(Cl)c1, 100.6
C-Cl: NC(=O)CNS(=O)(=O)c1c[c]ccc1 + [Cl], 96.2
C-H: NC(=O)[CH]NS(=O)(=O)c1cccc(Cl)c1 + [H], 92.7
C-N: [CH2]C(N)=O + [NH]S(=O)(=O)c1cccc(Cl)c1, 87.1
C-S: NC(=O)CN[S](=O)=O + Clc1c[c]ccc1, 84.6
C-C: N[C]=O + [CH2]NS(=O)(=O)c1cccc(Cl)c1, 83.3
N-S: [NH]CC(N)=O + O=[S](=O)c1cccc(Cl)c1, 73.1

### NC(=O)CNS(=O)(=O)c1cccc(O)c1

C-H: NC(=O)CNS(=O)(=O)c1[c]ccc(O)c1 + [H], 115.6
C-H: NC(=O)CNS(=O)(=O)c1[c]c(O)ccc1 + [H], 114.9
C-H: NC(=O)CNS(=O)(=O)c1cc[c]c(O)c1 + [H], 113.6
C-H: NC(=O)CNS(=O)(=O)c1c[c]cc(O)c1 + [H], 113.2
N-H: [NH]C(=O)CNS(=O)(=O)c1cccc(O)c1 + [H], 113.0
C-O: NC(=O)CNS(=O)(=O)c1c[c]ccc1 + [OH], 111.7
N-H: NC(=O)C[N]S(=O)(=O)c1cccc(O)c1 + [H], 101.8
C-N: [NH2] + O=[C]CNS(=O)(=O)c1cccc(O)c1, 100.7
C-N: [CH2]C(N)=O + [NH]S(=O)(=O)c1cccc(O)c1, 89.1
O-H: NC(=O)CNS(=O)(=O)c1cccc([O])c1 + [H], 88.3
C-H: NC(=O)[CH]NS(=O)(=O)c1cccc(O)c1 + [H], 86.2
C-S: NC(=O)CN[S](=O)=O + Oc1c[c]ccc1, 85.3
C-C: N[C]=O + [CH2]NS(=O)(=O)c1cccc(O)c1, 83.2
N-S: [NH]CC(N)=O + O=[S](=O)c1cccc(O)c1, 72.6

### NC(=O)CNS(=O)(=O)c1cccc(S)c1

C-H: NC(=O)CNS(=O)(=O)c1[c]ccc(S)c1 + [H], 115.4
N-H: [NH]C(=O)CNS(=O)(=O)c1cccc(S)c1 + [H], 114.4
C-H: NC(=O)CNS(=O)(=O)c1[c]c(S)ccc1 + [H], 114.0
C-H: NC(=O)CNS(=O)(=O)c1cc[c]c(S)c1 + [H], 113.7
C-H: NC(=O)CNS(=O)(=O)c1c[c]cc(S)c1 + [H], 113.3
N-H: NC(=O)C[N]S(=O)(=O)c1cccc(S)c1 + [H], 102.4
C-N: [NH2] + O=[C]CNS(=O)(=O)c1cccc(S)c1, 100.9
C-N: [CH2]C(N)=O + [NH]S(=O)(=O)c1cccc(S)c1, 89.7
C-S: NC(=O)CNS(=O)(=O)c1c[c]ccc1 + [SH], 88.1
C-H: NC(=O)[CH]NS(=O)(=O)c1cccc(S)c1 + [H], 86.7
C-S: NC(=O)CN[S](=O)=O + Sc1c[c]ccc1, 85.4
C-C: N[C]=O + [CH2]NS(=O)(=O)c1cccc(S)c1, 83.6
S-H: NC(=O)CNS(=O)(=O)c1cccc([S])c1 + [H], 81.0
N-S: [NH]CC(N)=O + O=[S](=O)c1cccc(S)c1, 73.2

### NC(=O)c1cccc(S(=O)(=O)NCC(=O)O)c1

C-H: NC(=O)c1cc[c]c(S(=O)(=O)NCC(=O)O)c1 + [H], 115.1
N-H: [NH]C(=O)c1cccc(S(=O)(=O)NCC(=O)O)c1 + [H], 113.7
C-H: NC(=O)c1[c]c(S(=O)(=O)NCC(=O)O)ccc1 + [H], 113.4
C-H: NC(=O)c1c[c]cc(S(=O)(=O)NCC(=O)O)c1 + [H], 113.3
O-H: NC(=O)c1cccc(S(=O)(=O)NCC([O])=O)c1 + [H], 112.7
C-H: NC(=O)c1[c]ccc(S(=O)(=O)NCC(=O)O)c1 + [H], 112.6
C-O: NC(=O)c1cccc(S(=O)(=O)NC[C]=O)c1 + [OH], 111.2
N-H: NC(=O)c1cccc(S(=O)(=O)[N]CC(=O)O)c1 + [H], 105.5
C-C: N[C]=O + O=C(O)CNS(=O)(=O)c1c[c]ccc1, 101.7
C-N: [NH2] + O=[C]c1cccc(S(=O)(=O)NCC(=O)O)c1, 100.1
C-C: [CH2]NS(=O)(=O)c1cccc(C(N)=O)c1 + O=[C]O, 88.5
C-H: NC(=O)c1cccc(S(=O)(=O)N[CH]C(=O)O)c1 + [H], 87.1
C-S: NC(=O)c1c[c]ccc1 + O=C(O)CN[S](=O)=O, 86.7
C-N: [NH]S(=O)(=O)c1cccc(C(N)=O)c1 + [CH2]C(=O)O, 86.3
N-S: NC(=O)c1cccc([S](=O)=O)c1 + [NH]CC(=O)O, 75.3

### NC(=O)c1cccc(S(=O)(=O)NCC(F)(F)F)c1

C-F: NC(=O)c1cccc(S(=O)(=O)NC[C](F)F)c1 + [F], 127.9
C-H: NC(=O)c1cc[c]c(S(=O)(=O)NCC(F)(F)F)c1 + [H], 114.3
C-H: NC(=O)c1c[c]cc(S(=O)(=O)NCC(F)(F)F)c1 + [H], 113.5
C-H: NC(=O)c1[c]c(S(=O)(=O)NCC(F)(F)F)ccc1 + [H], 112.5
C-H: NC(=O)c1[c]ccc(S(=O)(=O)NCC(F)(F)F)c1 + [H], 111.9
N-H: [NH]C(=O)c1cccc(S(=O)(=O)NCC(F)(F)F)c1 + [H], 111.1
N-H: NC(=O)c1cccc(S(=O)(=O)[N]CC(F)(F)F)c1 + [H], 102.2
C-C: N[C]=O + O=S(=O)(NCC(F)(F)F)c1c[c]ccc1, 100.8
C-N: [NH2] + O=[C]c1cccc(S(=O)(=O)NCC(F)(F)F)c1, 99.2
C-H: NC(=O)c1cccc(S(=O)(=O)N[CH]C(F)(F)F)c1 + [H], 96.3
C-C: [CH2]NS(=O)(=O)c1cccc(C(N)=O)c1 + F[C](F)F, 93.1
C-N: [NH]S(=O)(=O)c1cccc(C(N)=O)c1 + [CH2]C(F)(F)F, 89.4
C-S: NC(=O)c1c[c]ccc1 + O=[S](=O)NCC(F)(F)F, 85.2
N-S: NC(=O)c1cccc([S](=O)=O)c1 + [NH]CC(F)(F)F, 73.8

### NC(=O)c1cccc(S(=O)(=O)NCC2CC2)c1

C-H: NC(=O)c1cc[c]c(S(=O)(=O)NCC2CC2)c1 + [H], 114.5
C-H: NC(=O)c1c[c]cc(S(=O)(=O)NCC2CC2)c1 + [H], 113.3
C-H: NC(=O)c1[c]c(S(=O)(=O)NCC2CC2)ccc1 + [H], 112.5
C-H: NC(=O)c1[c]ccc(S(=O)(=O)NCC2CC2)c1 + [H], 112.3
N-H: [NH]C(=O)c1cccc(S(=O)(=O)NCC2CC2)c1 + [H], 111.5
C-H: NC(=O)c1cccc(S(=O)(=O)NCC2[CH]C2)c1 + [H], 109.2
C-H: NC(=O)c1cccc(S(=O)(=O)NC[C]2CC2)c1 + [H], 107.8
N-H: NC(=O)c1cccc(S(=O)(=O)[N]CC2CC2)c1 + [H], 104.0
C-C: N[C]=O + O=S(=O)(NCC1CC1)c1c[c]ccc1, 101.1
C-N: [NH2] + O=[C]c1cccc(S(=O)(=O)NCC2CC2)c1, 99.6
C-C: [CH2]NS(=O)(=O)c1cccc(C(N)=O)c1 + [CH]1CC1, 95.4
C-H: NC(=O)c1cccc(S(=O)(=O)N[CH]C2CC2)c1 + [H], 94.0
C-N: [NH]S(=O)(=O)c1cccc(C(N)=O)c1 + [CH2]C1CC1, 88.4
C-S: NC(=O)c1c[c]ccc1 + O=[S](=O)NCC1CC1, 85.5
N-S: NC(=O)c1cccc([S](=O)=O)c1 + [NH]CC1CC1, 75.6

### NC(=O)c1cccc(S(=O)(=O)NCC=O)c1

C-H: NC(=O)c1cc[c]c(S(=O)(=O)NCC=O)c1 + [H], 114.1
C-H: NC(=O)c1c[c]cc(S(=O)(=O)NCC=O)c1 + [H], 113.4
C-H: NC(=O)c1[c]ccc(S(=O)(=O)NCC=O)c1 + [H], 112.0
C-H: NC(=O)c1[c]c(S(=O)(=O)NCC=O)ccc1 + [H], 110.9
N-H: [NH]C(=O)c1cccc(S(=O)(=O)NCC=O)c1 + [H], 110.5
N-H: NC(=O)c1cccc(S(=O)(=O)[N]CC=O)c1 + [H], 103.7
C-C: N[C]=O + O=CCNS(=O)(=O)c1c[c]ccc1, 100.3
C-N: [NH2] + O=[C]c1cccc(S(=O)(=O)NCC=O)c1, 99.0
C-H: NC(=O)c1cccc(S(=O)(=O)NC[C]=O)c1 + [H], 90.0
C-S: NC(=O)c1c[c]ccc1 + O=CCN[S](=O)=O, 85.1
C-N: [NH]S(=O)(=O)c1cccc(C(N)=O)c1 + [CH2]C=O, 82.0
C-H: NC(=O)c1cccc(S(=O)(=O)N[CH]C=O)c1 + [H], 80.6
C-C: [CH2]NS(=O)(=O)c1cccc(C(N)=O)c1 + [CH]=O, 78.1
N-S: NC(=O)c1cccc([S](=O)=O)c1 + [NH]CC=O, 74.0